## Geometry and vibrations of C[S@@](=O)C[C@H](O)[C@H](O)B(O)O, C4H11BO5S, computed (isolated molecules, Å, at the energy minimum)

22
C[S@@](=O)C[C@H](O)[C@H](O)B(O)O C4H11BO5S
C 2.83 1.45 -0.46
S 1.25 1.37 -1.30
O 1.25 0.07 -2.06
C 0.24 1.06 0.15
C -1.18 0.66 -0.31
O -2.11 1.69 -0.03
C -1.63 -0.65 0.31
O -1.82 -0.37 1.71
B -0.69 -1.92 0.12
O 0.30 -2.10 -0.77
O -0.97 -2.93 1.01
H 2.82 2.29 0.23
H 3.00 0.51 0.06
H 3.60 1.60 -1.22
H 0.73 0.29 0.74
H 0.20 1.98 0.73
H -1.18 0.53 -1.39
H -2.38 1.56 0.88
H -2.61 -0.88 -0.14
H -1.86 -1.21 2.17
H 0.59 -1.33 -1.31
H -0.39 -3.68 0.89

Frequencies (harmonic, cm-1): 46, 79, 81, 107, 161, 192, 208, 219, 260, 264, 341, 344, 366, 370, 400, 456, 472, 503, 570, 614, 681, 713, 785, 820, 870, 879, 919, 954, 983, 1031, 1037, 1060, 1077, 1116, 1165, 1180, 1230, 1249, 1268, 1315, 1338, 1367, 1408, 1418, 1444, 1447, 1456, 1464, 1475, 2980, 3044, 3056, 3062, 3129, 3150, 3161, 3438, 3787, 3830, 3857
Zero-point energy: 452.8 kJ/mol
Entropy at 298.15 K (vibrations below 60 cm^-1 counted as 60): 465.0 J/(mol K)
Rotational constants (GHz): 1.273, 0.681, 0.523